Heats of reaction, calculated (gas phase, 298.15 K, machine-learned potential, ±0.7 kcal/mol)

reaction: type, reaction enthalpy (kcal/mol)
- COCCc1cccc(SC)c1 + ClCl → COCCc1cc(SC)ccc1Cl + Cl: chlorination of the aromatic ring, -29.1
- COCCc1cccc(SC)c1 + ClCl → COCCc1ccc(Cl)c(SC)c1 + Cl: chlorination of the aromatic ring, -27.7
- COCCc1cccc(SC)c1 + C → CCOC + CSc1cccc(C)c1: exchange of groups with methane, 3.7
- COCCc1cccc(SC)c1 + ClCl → COCC(Cl)c1cccc(SC)c1 + Cl: chlorination of a saturated carbon, -27.9
- COCCc1cccc(SC)c1 + OO → COCCc1cccc(S(C)=O)c1 + O: oxidation of the sulfur atom with hydrogen peroxide, -51.1
- COCCc1cccc(SC)c1 + O[N+](=O)[O-] → COCCc1cc(SC)ccc1[N+](=O)[O-] + O: nitration of the aromatic ring with nitric acid, -29.7
- COCCc1cccc(SC)c1 + ClCl → COCCc1cccc(SCCl)c1 + Cl: chlorination of a saturated carbon, -26.9
- COCCc1cccc(SC)c1 + O[N+](=O)[O-] → COCCc1ccc([N+](=O)[O-])c(SC)c1 + O: nitration of the aromatic ring with nitric acid, -25.6
- COc1cccc(CCBr)c1 + ClCl → COc1cccc(CC(Cl)Br)c1 + Cl: chlorination of a saturated carbon, -26.6
- COc1cccc(CCBr)c1 + O[N+](=O)[O-] → COc1ccc([N+](=O)[O-])c(CCBr)c1 + O: nitration of the aromatic ring with nitric acid, -29.7
- COc1cccc(CCBr)c1 + C → CBr + CCc1cccc(OC)c1: exchange of groups with methane, 4.7
- COc1cccc(CCBr)c1 + N → COc1cccc(CCN)c1 + Br: exchange of bromine for amino, 5.0
- COc1cccc(CCBr)c1 → C=Cc1cccc(OC)c1 + Br: loss of hydrogen bromide, 15.1
- COc1cccc(CCBr)c1 + ClCl → COc1cccc(CCBr)c1Cl + Cl: chlorination of the aromatic ring, -28.0
- COc1cccc(CCBr)c1 + C → CCBr + COc1cccc(C)c1: exchange of groups with methane, 3.0
- COc1cccc(CCBr)c1 + ClCl → COc1cccc(C(Cl)CBr)c1 + Cl: chlorination of a saturated carbon, -28.9